# Proton affinities of CP(C)C1CS1 (computed, gas phase, 298.15 K, ±0.4 kcal/mol)

| ion formed | atom | proton affinity (kcal/mol) |
| --- | --- | --- |
| C[PH+](C)C1CS1 | P | 224.5 |
| CP(C)C1C[SH+]1 | S | 200.5 |